Vibrations (computed, gas phase, harmonic)

**O=C(N[C@@H](Cl)C1CC1)c1ccccc1, C11H12ClNO**

Harmonic vibrations (cm^-1): 27, 38, 52, 73, 113, 161, 201, 234, 258, 310, 374, 406, 411, 460, 491, 503, 554, 625, 656, 701, 716, 721, 784, 810, 834, 841, 862, 886, 945, 959, 995, 1013, 1018, 1032, 1049, 1058, 1090, 1096, 1110, 1129, 1142, 1175, 1176, 1202, 1208, 1239, 1271, 1302, 1329, 1354, 1356, 1415, 1467, 1481, 1517, 1520, 1545, 1630, 1652, 1746, 3146, 3151, 3158, 3164, 3177, 3188, 3199, 3208, 3215, 3241, 3256, 3644
Zero-point energy: 551 kJ/mol
Entropy at 298.15 K (vibrations below 60 cm^-1 counted as 60): 478.0 J/(mol K)
Rotational constants (GHz): 1.410, 0.286, 0.271

**O=C(N[C@@H](F)C(=O)O)c1ccccc1, C9H8FNO3**

Harmonic vibrations (cm^-1): 33, 43, 50, 70, 94, 176, 207, 215, 300, 330, 392, 409, 447, 474, 519, 599, 605, 625, 652, 686, 701, 724, 776, 813, 851, 863, 949, 978, 997, 1014, 1018, 1023, 1049, 1098, 1118, 1176, 1184, 1203, 1226, 1278, 1319, 1334, 1356, 1390, 1436, 1483, 1529, 1561, 1631, 1653, 1754, 1825, 3144, 3180, 3189, 3200, 3209, 3216, 3638, 3768
Zero-point energy: 429 kJ/mol
Entropy at 298.15 K (vibrations below 60 cm^-1 counted as 60): 470.5 J/(mol K)
Rotational constants (GHz): 1.697, 0.332, 0.291